Computed conformers of C1COCCN1 (gas phase, atoms numbered as in the SMILES, hydrogens last, machine-learned potential, ±0.1 kcal/mol):

{"conformer": "1", "shape": "differs in other angles", "relative_energy_kcal_per_mol": 0.00}
{"conformer": "2", "shape": "differs in other angles", "relative_energy_kcal_per_mol": 6.58}